**Electron affinities of radicals (computed, gas phase, 298.15 K, ±2 kJ/mol)**

radical          anion             electron affinity (kJ/mol)
C=CSC(C=C)CC[O]  C=CSC(C=C)CC[O-]  210